## Geometry and vibrations of O=CN(Br)C(=O)O, C2H2BrNO3, computed (isolated molecules, Å, at the energy minimum)

Vibrational wavenumbers, cm⁻¹: 102, 159, 214, 262, 289, 400, 479, 626, 760, 797, 829, 1020, 1035, 1209, 1287, 1416, 1487, 1724, 1876, 3083, 3373
Zero-point energy: 134 kJ/mol
Entropy at 298.15 K (vibrations below 60 cm^-1 counted as 60): 352.4 J/(mol K)
Rotational constants (GHz): 2.946, 1.357, 0.929

9
O=CN(Br)C(=O)O
O -0.232 -1.329 1.298
N 0.436 0.417 -0.015
C 0.541 -0.418 1.071
C -0.576 0.358 -1.037
H -1.235 -1.111 -0.037
O -0.577 1.131 -1.942
O -1.454 -0.610 -0.855
Br 1.705 1.743 -0.196
H 1.392 -0.181 1.713